**Computed bond dissociation enthalpies of CC(CC#N)N(C)C (isolated molecules, 298.15 K, machine-learned potential, ±0.5 kcal/mol)**

| bond | radicals formed | bond dissociation enthalpy (kcal/mol) |
| --- | --- | --- |
| C-C | [CH2]C(C)N(C)C + [C]#N | 121.3 |
| C-H | [CH2]C(CC#N)N(C)C + [H] (hydrogen atom) | 102.2 |
| C-H | C[C](CC#N)N(C)C + [H] (hydrogen atom) | 92.7 |
| C-H | CC([CH]C#N)N(C)C + [H] (hydrogen atom) | 92.7 |
| C-H | [CH2]N(C)C(C)CC#N + [H] (hydrogen atom) | 92.6 |
| C-C | [CH3] (methyl radical) + CN(C)[CH]CC#N | 81.3 |
| C-N | C[CH]CC#N + C[N]C | 78.5 |
| C-N | C[N]C(C)CC#N + [CH3] (methyl radical) | 76.8 |
| C-C | C[CH]N(C)C + [CH2]C#N | 74.7 |